## Bonds broken and formed (computed, gas phase, 298.15 K, bond dissociation enthalpies in kJ/mol, machine-learned potential, ±2 kJ/mol)

C[Si](C)(C)C(C(=O)O)C(=O)O + chloromethane, CCl → acetic acid, CC(=O)O + C[Si](C)(C)C(Cl)C(=O)O: ΔH 14.7 kJ/mol
  broken: C-C in C[Si](C)(C)C(C(=O)O)C(=O)O 371.6, C-Cl in chloromethane, CCl 349.7
  formed: C-C in acetic acid, CC(=O)O 392.3, C-Cl in C[Si](C)(C)C(Cl)C(=O)O 314.3

O=Cc1cccc(C=CCO)c1 + hydrogen bromide, Br → O=CBr + OCC=Cc1ccccc1: ΔH 24.6 kJ/mol
  broken: C-C in O=Cc1cccc(C=CCO)c1 414.1, Br-H in hydrogen bromide, Br 364.7
  formed: C-Br in O=CBr 283.1, C-H in OCC=Cc1ccccc1 471.1